Proton affinities (calculated, isolated molecules, 298.15 K, ±0.03 eV)

O=C(Oc1cnc2[nH]cnc2n1)c1cnc2ncoc2n1:

| ion formed | atom | proton affinity (eV) |
| --- | --- | --- |
| O=C(Oc1cnc2[nH]cnc2[nH+]1)c1cnc2ncoc2n1 | N | 9.516 |
| O=C(Oc1cnc2[nH]c[nH+]c2n1)c1cnc2ncoc2n1 | N | 9.509 |
| [OH+]=C(Oc1cnc2[nH]cnc2n1)c1cnc2ncoc2n1 | O | 9.149 |
| O=C(Oc1cnc2[nH]cnc2n1)c1cnc2ncoc2[nH+]1 | N | 9.026 |
| O=C(Oc1cnc2[nH]cnc2n1)c1c[nH+]c2ncoc2n1 | N | 9.015 |
| O=C(Oc1c[nH+]c2[nH]cnc2n1)c1cnc2ncoc2n1 | N | 8.927 |
| O=C(Oc1cnc2[nH]cnc2n1)c1cnc2[nH+]coc2n1 | N | 8.794 |
| O=C([OH+]c1cnc2[nH]cnc2n1)c1cnc2ncoc2n1 | O | 8.154 |

O=C(Oc1cnn(CC(=O)c2cc[nH]n2)n1)c1cnsc1:

| ion formed | atom | proton affinity (eV) |
| --- | --- | --- |
| O=C(Oc1cnn(CC(=O)c2cc[nH][nH+]2)n1)c1cnsc1 | N | 9.640 |
| O=C(Oc1cnn(CC(=O)c2cc[nH]n2)[nH+]1)c1cnsc1 | N | 9.495 |
| O=C(Oc1c[nH+]n(CC(=O)c2cc[nH]n2)n1)c1cnsc1 | N | 9.456 |
| O=C(Oc1cnn(CC(=[OH+])c2cc[nH]n2)n1)c1cnsc1 | O | 9.243 |
| O=C(Cn1ncc(OC(=[OH+])c2cnsc2)n1)c1cc[nH]n1 | O | 9.095 |
| O=C(Oc1cnn(CC(=O)c2cc[nH]n2)n1)c1c[nH+]sc1 | N | 9.053 |

O=C(Oc1cnno1)c1ccc(NS(=O)(=O)c2ccccc2)nn1:

| ion formed | atom | proton affinity (eV) |
| --- | --- | --- |
| O=C(Oc1cnno1)c1ccc(NS(=O)(=O)c2ccccc2)[nH+]n1 | N | 9.365 |
| O=C(Oc1cnno1)c1ccc(NS(=O)(=O)c2ccccc2)n[nH+]1 | N | 9.224 |
| O=C(Oc1c[nH+]no1)c1ccc(NS(=O)(=O)c2ccccc2)nn1 | N | 8.658 |
| O=C(Oc1cn[nH+]o1)c1ccc(NS(=O)(=O)c2ccccc2)nn1 | N | 8.440 |

O=C(Oc1nc(OC(F)(F)F)c[nH]1)c1nsc(Nc2nncs2)n1:

| ion formed | atom | proton affinity (eV) |
| --- | --- | --- |
| O=C(Oc1[nH]cc(OC(F)(F)F)[nH+]1)c1nsc(Nc2nncs2)n1 | N | 9.688 |
| O=C(Oc1nc(OC(F)(F)F)c[nH]1)c1nsc(Nc2[nH+]ncs2)n1 | N | 9.480 |
| O=C(Oc1nc(OC(F)(F)F)c[nH]1)c1nsc(Nc2nncs2)[nH+]1 | N | 9.314 |
| O=C(Oc1nc(OC(F)(F)F)c[nH]1)c1nc(Nc2nncs2)s[nH+]1 | N | 9.289 |
| O=C(Oc1nc(OC(F)(F)F)c[nH]1)c1nsc(Nc2n[nH+]cs2)n1 | N | 9.168 |
| [OH+]=C(Oc1nc(OC(F)(F)F)c[nH]1)c1nsc(Nc2nncs2)n1 | O | 9.005 |
| O=C([OH+]c1nc(OC(F)(F)F)c[nH]1)c1nsc(Nc2nncs2)n1 | O | 7.956 |
| O=C(Oc1nc(OC(F)(F)F)c[nH]1)c1nsc([NH2+]c2nncs2)n1 | N | 7.645 |
| O=C(Oc1nc([OH+]C(F)(F)F)c[nH]1)c1nsc(Nc2nncs2)n1 | O | 7.443 |